Geometry and vibrations (calculated, gas phase, Å, at the energy minimum):

**CO[C@@H]1CN[C@]23CCC[C@@H]2CCC[C@@H]13, C12H21NO**

35
CO[C@@H]1CN[C@]23CCC[C@@H]2CCC[C@@H]13 C12H21NO
H -1.55 2.92 -2.85
H -3.02 1.97 -2.57
C -1.06 0.90 -1.22
H 2.50 0.30 2.11
H 2.30 -1.37 -0.52
H -1.04 1.52 1.66
H -0.54 2.80 -0.20
C 0.50 -2.64 -0.58
C -2.04 1.97 -3.05
H 0.84 -2.93 -1.58
C 0.47 0.52 2.91
C -0.04 2.00 -0.74
H 0.05 0.10 3.82
C -0.79 -1.78 -0.73
H 2.02 -1.04 3.16
H -2.17 1.85 -4.13
H 2.31 -2.68 0.64
H -1.39 -0.18 1.96
H -1.32 -2.06 -1.63
H -2.03 1.02 -0.71
C 1.67 -0.34 2.41
N 0.96 1.36 0.15
H 0.24 -1.64 1.65
C -0.59 0.54 1.77
H 1.76 1.09 -0.41
C 1.03 -1.02 1.21
H 0.80 1.54 3.14
C 1.67 -1.93 0.17
O -1.26 0.87 -2.61
H -1.47 -1.95 0.11
C 0.26 0.12 0.56
H 0.45 2.43 -1.61
H 0.54 -0.35 -1.44
C -0.33 -0.34 -0.77
H 0.26 -3.57 -0.06

Frequencies (harmonic, cm-1): 73, 105, 134, 145, 185, 201, 220, 227, 252, 263, 298, 378, 415, 434, 492, 512, 558, 564, 620, 652, 661, 758, 775, 794, 831, 855, 886, 906, 912, 943, 962, 977, 998, 1010, 1023, 1025, 1042, 1043, 1074, 1102, 1147, 1153, 1158, 1176, 1186, 1190, 1203, 1213, 1224, 1239, 1253, 1257, 1273, 1286, 1296, 1306, 1309, 1324, 1338, 1342, 1347, 1356, 1360, 1385, 1398, 1431, 1456, 1467, 1484, 1486, 1488, 1496, 1502, 1505, 1508, 1516, 1517, 1517, 2966, 2968, 2992, 2996, 3031, 3037, 3045, 3049, 3050, 3058, 3059, 3070, 3075, 3088, 3101, 3103, 3107, 3110, 3129, 3136, 3482
Zero-point energy: 201.6 kcal/mol
Entropy at 298.15 K (vibrations below 60 cm^-1 counted as 60): 455.8 J/(mol K)
Rotational constants (GHz): 1.120, 0.564, 0.439

**CO[C@@H]1CN[C@@H]2[C@@H](P(C)C)C[C@@H](/C(C)=N\O)[C@@]21O, C12H23N2O3P**

41
CO[C@@H]1CN[C@@H]2[C@@H](P(C)C)C[C@@H](/C(C)=N\O)[C@@]21O C12H23N2O3P
C -3.16 0.57 -2.05
O -1.79 -1.76 0.15
C 1.03 0.04 -0.97
H -1.50 -0.82 2.51
H -2.64 -1.48 0.51
H 4.51 -1.08 -1.97
H -0.64 0.05 -2.31
H 1.97 -0.82 1.18
C -1.22 0.61 -0.29
H 2.99 1.88 -1.98
H 0.31 -2.00 -0.84
C 0.51 -1.16 -0.17
H 0.46 0.12 4.23
H 0.41 1.83 3.78
C -0.26 0.67 -1.49
C -2.68 0.72 -0.64
H -2.69 1.31 -2.70
H -1.10 0.92 3.96
C -0.86 -0.72 0.42
H -2.90 -0.42 -2.42
H -0.05 -2.76 1.98
N 1.36 -1.60 0.94
H 0.99 -1.76 3.01
C 2.72 1.26 -2.83
C -0.06 0.87 3.63
C -0.58 -0.67 1.93
H -0.12 1.68 -1.87
P 2.20 -0.42 -2.31
H 3.45 -1.79 -0.74
H -0.97 1.42 0.40
H 3.95 -0.08 -0.61
H 3.59 1.18 -3.49
H -3.85 1.22 2.05
H 1.51 0.73 -0.27
O 0.00 0.58 2.25
C 0.45 -1.79 2.07
H 1.92 1.75 -3.39
O -3.07 1.01 1.54
C 3.67 -0.88 -1.31
H -4.24 0.69 -2.08
N -3.60 0.92 0.23

Frequencies (harmonic, cm-1): 32, 41, 49, 70, 88, 113, 144, 152, 164, 195, 200, 208, 220, 228, 237, 243, 256, 271, 288, 312, 317, 326, 370, 395, 410, 423, 448, 478, 506, 521, 554, 572, 620, 689, 706, 728, 731, 785, 824, 830, 859, 874, 887, 910, 925, 945, 947, 968, 972, 1003, 1017, 1040, 1042, 1052, 1075, 1087, 1097, 1124, 1146, 1155, 1175, 1185, 1187, 1210, 1223, 1260, 1264, 1285, 1292, 1308, 1315, 1324, 1328, 1333, 1351, 1359, 1369, 1372, 1390, 1398, 1422, 1468, 1468, 1477, 1479, 1482, 1485, 1486, 1491, 1492, 1503, 1504, 1515, 1698, 2991, 3001, 3017, 3021, 3035, 3040, 3045, 3050, 3059, 3066, 3081, 3100, 3106, 3108, 3111, 3119, 3126, 3132, 3137, 3151, 3504, 3789, 3839
Zero-point energy: 220.7 kcal/mol
Entropy at 298.15 K (vibrations below 60 cm^-1 counted as 60): 600.8 J/(mol K)
Rotational constants (GHz): 0.521, 0.305, 0.235

**CO[C@@H]1CN[C@@H]2[C@@H](P(C)C)C[C@H](/C(C)=N/O)[C@@]21O, C12H23N2O3P**

41
CO[C@@H]1CN[C@@H]2[C@@H](P(C)C)C[C@H](/C(C)=N/O)[C@@]21O C12H23N2O3P
O -1.47 1.07 -1.33
P 1.83 -2.80 0.49
H 2.63 -0.77 1.69
O 1.22 1.51 1.02
C 3.39 -2.70 -0.48
H 0.39 2.02 -2.94
C 0.79 -1.63 -0.51
H 2.35 -0.07 -0.38
C -0.26 1.65 -0.88
C -2.34 2.03 -1.89
N -1.64 1.60 1.91
C -3.13 -0.24 1.19
H 1.64 2.27 -1.70
H -3.91 0.26 1.74
H 3.22 -3.14 -1.47
N 1.21 0.26 -2.10
C -1.81 0.45 1.37
H 1.57 -1.77 2.70
H -0.96 -2.34 0.62
H -2.63 2.77 -1.14
H -3.38 -0.25 0.13
H -1.88 2.55 -2.74
C 0.41 0.72 0.16
H 3.22 -2.29 2.39
H -3.22 1.50 -2.24
C -0.53 -0.21 0.93
H -0.45 2.63 -0.44
H 0.61 1.96 1.61
H 0.75 -2.14 -1.48
H -1.34 -1.29 -0.75
C 2.36 -1.79 1.94
H -2.56 3.00 2.72
H 4.15 -3.29 0.02
H 0.44 -0.25 -2.54
H -3.05 -1.27 1.53
C 1.31 -0.20 -0.71
H 3.75 -1.68 -0.60
C -0.64 -1.46 0.06
C 0.78 1.65 -2.00
H 0.02 -0.48 1.83
O -2.86 2.20 2.30

Frequencies (harmonic, cm-1): 44, 50, 62, 69, 89, 96, 111, 129, 144, 176, 182, 199, 210, 231, 240, 252, 266, 295, 304, 320, 325, 349, 359, 363, 383, 423, 478, 482, 507, 554, 577, 649, 662, 678, 694, 713, 725, 738, 827, 829, 861, 865, 883, 906, 918, 952, 963, 968, 973, 981, 1011, 1029, 1035, 1048, 1074, 1092, 1104, 1121, 1127, 1156, 1187, 1198, 1214, 1221, 1227, 1237, 1267, 1278, 1290, 1306, 1313, 1321, 1328, 1334, 1351, 1362, 1367, 1384, 1396, 1405, 1419, 1466, 1469, 1477, 1479, 1481, 1485, 1487, 1490, 1496, 1502, 1505, 1516, 1703, 3002, 3028, 3028, 3029, 3045, 3050, 3051, 3056, 3059, 3064, 3066, 3108, 3114, 3114, 3116, 3116, 3124, 3124, 3133, 3175, 3494, 3747, 3848
Zero-point energy: 220.9 kcal/mol
Entropy at 298.15 K (vibrations below 60 cm^-1 counted as 60): 605.3 J/(mol K)
Rotational constants (GHz): 0.594, 0.295, 0.248

**CO[C@@H]1CN[C@@H]2CC[C@H]21, C7H13NO**

22
CO[C@@H]1CN[C@@H]2CC[C@H]21 C7H13NO
C -1.71 -1.23 -1.23
N -0.36 1.12 -1.81
C -1.02 -1.63 0.12
H 1.63 1.82 -1.35
C 0.87 0.56 0.28
H 0.32 -0.89 -1.76
H 0.35 2.55 -0.38
H -1.23 0.47 0.42
C -0.51 -0.26 -1.40
H 2.14 -0.26 2.42
H 1.73 -0.08 0.09
H 1.36 0.93 3.47
H -0.03 1.21 -2.75
H -0.27 -2.41 -0.04
O 1.05 1.24 1.50
H 0.38 -0.32 2.68
C 1.24 0.34 2.57
H -2.64 -0.69 -1.04
H -1.87 -1.99 -1.99
H -1.66 -1.91 0.95
C -0.43 -0.20 0.10
C 0.68 1.62 -0.85

Frequencies (harmonic, cm-1): 79, 112, 176, 199, 239, 304, 363, 430, 499, 517, 604, 652, 785, 805, 856, 886, 937, 959, 989, 1000, 1048, 1070, 1082, 1113, 1151, 1163, 1185, 1191, 1199, 1219, 1224, 1230, 1247, 1250, 1299, 1311, 1332, 1376, 1411, 1432, 1436, 1482, 1488, 1499, 1505, 1516, 1517, 2938, 2982, 2997, 3030, 3054, 3054, 3072, 3075, 3104, 3135, 3142, 3146, 3537
Zero-point energy: 123.8 kcal/mol
Entropy at 298.15 K (vibrations below 60 cm^-1 counted as 60): 378.0 J/(mol K)
Rotational constants (GHz): 2.611, 1.379, 0.962

**CO[C@@H]1CN[C@H]2CC[C@H]21, C7H13NO**

22
CO[C@@H]1CN[C@H]2CC[C@H]21 C7H13NO
H 1.02 0.90 -1.53
H -2.60 -1.66 -1.11
N -0.98 0.91 0.98
C 1.53 1.28 1.40
H 2.16 2.17 1.50
C -1.92 -1.46 -1.94
H 1.33 0.88 2.39
H 0.31 -1.60 -0.71
H 0.10 2.54 0.21
H 2.14 -0.76 0.72
C 2.06 0.26 0.36
H -0.23 -1.03 1.52
H -2.50 -1.19 -2.81
O -1.05 -0.39 -1.67
H 3.00 0.53 -0.11
C 0.26 1.51 0.53
H -1.35 -2.38 -2.15
H -1.85 -1.00 0.80
C 0.82 0.51 -0.53
C -0.18 -0.63 -0.58
H -1.20 1.16 1.94
C -0.87 -0.53 0.78

Frequencies (harmonic, cm-1): 64, 81, 158, 203, 241, 337, 360, 390, 472, 591, 705, 736, 767, 820, 863, 869, 912, 955, 968, 984, 1003, 1039, 1059, 1077, 1141, 1156, 1177, 1185, 1203, 1209, 1231, 1252, 1259, 1267, 1275, 1308, 1310, 1331, 1379, 1394, 1441, 1475, 1480, 1495, 1500, 1516, 1519, 2955, 2992, 2998, 3053, 3053, 3060, 3090, 3099, 3109, 3122, 3133, 3137, 3543
Zero-point energy: 123.7 kcal/mol
Entropy at 298.15 K (vibrations below 60 cm^-1 counted as 60): 380.9 J/(mol K)
Rotational constants (GHz): 3.472, 1.217, 1.070

**CO[C@@H]1CN[C@@H]2OCC[C@@H](C(F)F)[C@@H]2C1, C10H17F2NO2**

32
CO[C@@H]1CN[C@@H]2OCC[C@@H](C(F)F)[C@@H]2C1 C10H17F2NO2
H 2.91 2.26 -0.30
H -1.34 -0.26 2.04
H -2.14 -1.19 -0.74
H 3.22 -0.59 -1.23
C 2.32 0.84 1.21
H 2.56 1.46 2.07
H -4.24 -1.08 1.24
F 2.23 -0.55 -2.95
O -3.12 0.35 0.21
H -5.12 0.23 0.44
H -0.79 1.37 0.19
C 0.86 -0.88 0.55
H 0.12 -2.26 1.80
C -4.28 -0.45 0.35
H -2.15 -1.78 1.65
N -0.19 -1.74 1.00
H 3.19 0.18 1.03
H 1.11 1.49 -1.95
C 1.53 0.84 -1.18
H 0.32 -0.91 -1.50
O 1.20 0.06 1.58
F 3.59 1.03 -2.31
H -4.42 -1.09 -0.53
C 2.02 1.69 -0.01
H 1.25 2.41 0.26
C 2.68 0.12 -1.85
C -1.95 -0.40 0.00
H -1.23 0.99 -1.47
C -1.44 -1.04 1.28
C -0.89 0.56 -0.53
H 1.74 -1.50 0.36
C 0.45 -0.15 -0.73

Frequencies (harmonic, cm-1): 50, 58, 78, 95, 129, 173, 183, 203, 228, 285, 295, 317, 364, 393, 399, 444, 470, 493, 514, 534, 568, 590, 682, 698, 761, 855, 885, 904, 929, 949, 966, 998, 1014, 1020, 1041, 1079, 1099, 1114, 1123, 1137, 1145, 1161, 1164, 1183, 1195, 1202, 1218, 1232, 1247, 1277, 1292, 1300, 1306, 1326, 1331, 1356, 1373, 1383, 1389, 1396, 1397, 1418, 1419, 1439, 1457, 1481, 1492, 1494, 1503, 1510, 1514, 1516, 1521, 2977, 2983, 2986, 3002, 3013, 3045, 3047, 3062, 3063, 3065, 3096, 3097, 3099, 3109, 3113, 3139, 3550
Zero-point energy: 173.3 kcal/mol
Entropy at 298.15 K (vibrations below 60 cm^-1 counted as 60): 490.9 J/(mol K)
Rotational constants (GHz): 1.083, 0.347, 0.313